## Deprotonation enthalpies (computed, isolated molecules, 298.15 K, ±0.5 kcal/mol)

### CSSCC#N

ion formed   atom  deprotonation enthalpy (kcal/mol)
CSS[CH-]C#N  C     346.1

### O=C(C=C(O)C1CO1)CCl

ion formed              atom  deprotonation enthalpy (kcal/mol)
O=C(C=C([O-])C1CO1)CCl  O     332.2

### O=CCS(=O)(=O)NCCO

ion formed             atom  deprotonation enthalpy (kcal/mol)
O=C[CH-]S(=O)(=O)NCCO  C     331.5
O=CCS(=O)(=O)[N-]CCO   N     332.8

### CC(C)CNC(=O)CN(C)C

ion formed              atom  deprotonation enthalpy (kcal/mol)
CC(C)C[N-]C(=O)CN(C)C   N     359.8
CC(C)CNC(=O)[CH-]N(C)C  C     375.1